One bond to hydrogen stretched or pressed: computed positions (Å) and forces (meV/Å, ±9); atoms in the order of the SMILES, hydrogens last

molecule,bond,relaxed length (Å),length (Å),"force on H, away from its neighbour (meV/Å)",energy above the relaxed shape (meV)
C=C(Cl)/C=C\C(F)F,C1–H9,1.081,1.296,-4257,561
Clc1ccc(Cc2cccc(Cl)c2)cc1,C9–H21,1.080,1.296,-4188,552

C=C(Cl)/C=C\C(F)F

13
positions, forces
C 0.558 0.662 -1.637 -3244 -1953 -724
C 0.773 1.137 -0.410 -231 -139 -10
Cl 2.183 2.101 -0.080 20 -1 -44
C -0.103 0.964 0.752 -17 -12 34
C -0.688 -0.182 1.112 26 18 -22
C -0.480 -1.488 0.428 50 6 8
F -0.501 -2.483 1.352 -13 -6 1
F -1.503 -1.743 -0.441 -30 -24 -2
H -0.527 -0.001 -1.887 3560 2183 829
H 1.258 0.842 -2.437 -95 -79 -93
H -0.261 1.848 1.358 3 -4 2
H -1.343 -0.213 1.972 -9 4 9
H 0.453 -1.552 -0.126 -20 6 12

Clc1ccc(Cc2cccc(Cl)c2)cc1

25
positions, forces
Cl 3.473 3.669 -1.536 7 8 -3
C 2.048 2.763 -1.149 18 2 -3
C 1.714 1.656 -1.918 -36 -17 1
C 0.573 0.932 -1.599 35 -20 -53
C -0.239 1.303 -0.527 -26 7 31
C -1.457 0.482 -0.176 35 4 20
C -1.080 -0.864 0.394 -14 -32 -24
C -0.496 -0.953 1.658 102 29 242
C -0.119 -2.184 2.177 1544 -200 3390
C -0.310 -3.350 1.440 113 -89 225
C -0.887 -3.253 0.184 -14 66 -22
Cl -1.129 -4.689 -0.755 -2 5 17
C -1.276 -2.027 -0.344 -8 -21 -40
C 0.118 2.418 0.224 29 10 -6
C 1.261 3.154 -0.078 -33 -11 12
H 2.339 1.370 -2.751 5 0 6
H 0.315 0.063 -2.191 5 18 19
H -2.072 0.336 -1.065 -8 -5 -2
H -2.060 1.030 0.548 -6 -6 -3
H -0.332 -0.052 2.234 -2 10 -7
H 0.418 -2.256 3.354 -1734 230 -3805
H -0.019 -4.314 1.829 -7 11 -15
H -1.728 -1.988 -1.326 6 -2 22
H -0.501 2.723 1.058 -7 3 2
H 1.537 4.018 0.508 -2 -1 -2